**Calculated deprotonation enthalpies (gas phase, 298.15 K, machine-learned potential, ±2 kJ/mol)**

Cc1cccc(C(=O)OCC#N)c1:

| ion formed | atom | deprotonation enthalpy (kJ/mol) |
| --- | --- | --- |
| Cc1cccc(C(=O)O[CH-]C#N)c1 | C | 1513.4 |

C#Cc1cc(C=C)[nH]n1:

| ion formed | atom | deprotonation enthalpy (kJ/mol) |
| --- | --- | --- |
| C#Cc1cc(C=C)[n-]n1 | N | 1426.3 |
| [C-]#Cc1cc(C=C)[nH]n1 | C | 1559.8 |

O=[N+]([O-])C1(CCO)CS1:

| ion formed | atom | deprotonation enthalpy (kJ/mol) |
| --- | --- | --- |
| O=[N+]([O-])C1(CC[O-])CS1 | O | 1504.9 |

CC(C)(C)CC#CCC(=O)O:

| ion formed | atom | deprotonation enthalpy (kJ/mol) |
| --- | --- | --- |
| CC(C)(C)CC#CCC(=O)[O-] | O | 1417.3 |
| CC(C)(C)CC#C[CH-]C(=O)O | C | 1469.1 |